Calculated conformers (isolated molecules, atoms numbered as in the SMILES, hydrogens last, from a machine-learned potential, ±0.004 eV)

**CN(C)[C@](N)(C#N)CCl**

conformer	shape	energy above the lowest (eV)
1	C1-N2-C4-N5 61°; N2-C4-N5-H16 -176°; N2-C4-C8-Cl9 -59°	0.000
2	C1-N2-C4-N5 59°; N2-C4-N5-H16 60°; N2-C4-C8-Cl9 -172°	0.011
3	C1-N2-C4-N5 46°; N2-C4-N5-H16 -78°; N2-C4-C8-Cl9 178°	0.038
4	C1-N2-C4-N5 159°; N2-C4-N5-H16 -170°; N2-C4-C8-Cl9 64°	0.095
5	C1-N2-C4-N5 -70°; N2-C4-N5-H16 69°; N2-C4-C8-Cl9 -88°	0.135

19
CN(C)[C@](N)(C#N)CCl conformer 1, 0.000 eV
C 0.5845 1.3652 -1.2698
N 0.7090 0.2736 -0.3060
C 1.3283 0.7578 0.9198
C -0.5399 -0.4296 -0.0997
N -0.9463 -0.9975 -1.3697
C -1.6241 0.4997 0.3559
N -2.4068 1.2491 0.7616
C -0.4355 -1.4752 1.0271
Cl 0.8185 -2.6804 0.6797
H -0.0003 2.2035 -0.8688
H 0.1087 1.0040 -2.1741
H 1.5834 1.7220 -1.5082
H 0.6720 1.4295 1.4905
H 2.2209 1.3137 0.6448
H 1.6398 -0.0707 1.5505
H -1.8526 -1.4399 -1.2912
H -0.2643 -1.7022 -1.6258
H -0.2116 -1.0219 1.9872
H -1.3838 -2.0005 1.0963

19
CN(C)[C@](N)(C#N)CCl conformer 2, 0.011 eV
C -1.1178 -0.6036 -1.4903
N 0.0261 -0.6167 -0.5758
C 1.2262 -0.2176 -1.3046
C -0.2195 0.1677 0.6273
N -1.3767 -0.3961 1.2889
C -0.5298 1.5916 0.2903
N -0.7139 2.6784 -0.0596
C 1.0547 0.1521 1.4937
Cl 0.7582 0.8815 3.0862
H -1.2560 0.3796 -1.9571
H -0.9319 -1.3373 -2.2710
H -2.0219 -0.8689 -0.9557
H 2.1245 -0.4130 -0.7256
H 1.2824 -0.8191 -2.2081
H 1.2070 0.8404 -1.5984
H -1.1673 -1.3603 1.5197
H -1.5607 0.1029 2.1495
H 1.8621 0.7200 1.0454
H 1.3543 -0.8816 1.6450

19
CN(C)[C@](N)(C#N)CCl conformer 3, 0.038 eV
C 1.0212 0.2280 1.6127
N -0.0127 -0.3672 0.7730
C -1.3248 0.0277 1.2785
C 0.1775 -0.0759 -0.6458
N 1.5616 -0.2939 -1.0137
C -0.2457 1.3333 -0.9454
N -0.5413 2.4440 -1.0823
C -0.6721 -1.0675 -1.4416
Cl -0.5563 -0.7817 -3.1946
H 1.0434 1.3247 1.5370
H 1.9935 -0.1800 1.3576
H 0.8061 -0.0331 2.6458
H -1.4619 1.1160 1.2933
H -1.4197 -0.3487 2.2940
H -2.1234 -0.4124 0.6885
H 2.1400 0.4802 -0.7161
H 1.6256 -0.3361 -2.0238
H -0.2901 -2.0609 -1.2327
H -1.7208 -0.9966 -1.1844

19
CN(C)[C@](N)(C#N)CCl conformer 4, 0.095 eV
C -0.2446 1.8926 -0.1415
N 0.4545 0.6782 0.2614
C 0.3615 0.4831 1.7009
C 0.2048 -0.5349 -0.4991
N 1.3331 -1.4250 -0.2478
C 0.1147 -0.1918 -1.9432
N 0.0892 -0.0163 -3.0859
C -1.0341 -1.3611 -0.1116
Cl -2.5628 -0.5036 -0.3862
H -1.2954 1.9066 0.1609
H 0.2620 2.7329 0.3309
H -0.1873 2.0266 -1.2183
H 0.8888 -0.4220 1.9885
H 0.8368 1.3312 2.1897
H -0.6773 0.4298 2.0519
H 1.3066 -2.2270 -0.8642
H 2.1870 -0.9126 -0.4294
H -0.9695 -1.6114 0.9417
H -1.0679 -2.2753 -0.6988

**CCc1nnnn1C**

conformer	shape	energy above the lowest (eV)
1	C1-C2-C3-N4 -6°	0.000
2	C1-C2-C3-N4 99°	0.007
3	C1-C2-C3-N4 -94°	0.009

16
CCc1nnnn1C conformer 1, 0.000 eV
C 2.2973 -0.1606 0.6847
C 0.7815 -0.2752 0.7481
C 0.1219 0.3089 -0.4514
N 0.6997 0.9632 -1.4369
N -0.2983 1.3040 -2.2933
N -1.4379 0.8837 -1.8646
N -1.1964 0.2497 -0.7008
C -2.2658 -0.3384 0.0716
H 2.6013 0.8797 0.6008
H 2.7409 -0.5858 1.5824
H 2.6877 -0.6874 -0.1827
H 0.4820 -1.3218 0.8388
H 0.4003 0.2305 1.6383
H -2.4118 0.2109 0.9988
H -3.1663 -0.2844 -0.5299
H -2.0361 -1.3770 0.2960

16
CCc1nnnn1C conformer 2, 0.007 eV
C -0.9489 1.4746 -0.9750
C -1.3262 0.1837 -0.2498
C -0.3788 -0.1391 0.8485
N -0.5604 0.0995 2.1310
N 0.5707 -0.3188 2.7528
N 1.4150 -0.7941 1.9036
N 0.8357 -0.6912 0.6914
C 1.5263 -1.1253 -0.5015
H 0.0368 1.3996 -1.4336
H -1.6691 1.6946 -1.7604
H -0.9335 2.3091 -0.2769
H -2.3123 0.2780 0.1987
H -1.3660 -0.6481 -0.9549
H 1.9062 -0.2716 -1.0575
H 2.3538 -1.7514 -0.1870
H 0.8506 -1.6996 -1.1294

16
CCc1nnnn1C conformer 3, 0.009 eV
C -0.4532 -1.8588 -0.7139
C -0.4282 -1.1118 0.6191
C 0.6327 -0.0714 0.6517
N 1.8559 -0.2179 1.1172
N 2.4829 0.9652 0.8979
N 1.6929 1.8070 0.3255
N 0.5172 1.1708 0.1552
C -0.6197 1.8470 -0.4273
H 0.5102 -2.3281 -0.9008
H -1.2191 -2.6316 -0.7033
H -0.6659 -1.1842 -1.5428
H -1.3982 -0.6527 0.8152
H -0.2242 -1.8042 1.4328
H -1.3742 2.0437 0.3308
H -0.2617 2.7853 -0.8358
H -1.0476 1.2416 -1.2216

**C=C[C@H](O/C=C\[SiH3])C(N)=O**

conformer	shape	energy above the lowest (eV)
1	C1-C2-C3-O4 -1°; C2-C3-O4-C5 84°; C3-O4-C5-C6 -169°; C2-C3-C8-N9 122°; C3-C8-N9-H20 1°	0.000
2	C1-C2-C3-O4 -4°; C2-C3-O4-C5 156°; C3-O4-C5-C6 161°; C2-C3-C8-N9 108°; C3-C8-N9-H20 -2°	0.005
3	C1-C2-C3-O4 -125°; C2-C3-O4-C5 71°; C3-O4-C5-C6 -177°; C2-C3-C8-N9 114°; C3-C8-N9-H20 177°	0.056
4	C1-C2-C3-O4 -135°; C2-C3-O4-C5 161°; C3-O4-C5-C6 159°; C2-C3-C8-N9 94°; C3-C8-N9-H20 10°	0.061

**CC(=O)NCC(=O)CC#N**

conformer	shape	energy above the lowest (eV)
1	C1-C2-N4-C5 177°; C2-N4-C5-C6 -77°; N4-C5-C6-O7 -173°; C5-C6-C8-C9 -61°	0.000
2	C1-C2-N4-C5 174°; C2-N4-C5-C6 -57°; N4-C5-C6-O7 -42°; C5-C6-C8-C9 45°	0.015
3	C1-C2-N4-C5 177°; C2-N4-C5-C6 -163°; N4-C5-C6-O7 -4°; C5-C6-C8-C9 30°	0.043
4	C1-C2-N4-C5 180°; C2-N4-C5-C6 -180°; N4-C5-C6-O7 0°; C5-C6-C8-C9 -180°	0.062
5	C1-C2-N4-C5 174°; C2-N4-C5-C6 -60°; N4-C5-C6-O7 -43°; C5-C6-C8-C9 170°	0.070

18
CC(=O)NCC(=O)CC#N conformer 1, 0.000 eV
C 2.1535 -0.1504 1.3744
C 0.6701 -0.3281 1.1957
O 0.0974 -1.3827 1.4182
N -0.0067 0.7591 0.7349
C -1.4197 0.6932 0.4706
C -1.8361 -0.0086 -0.8174
O -2.9886 0.0004 -1.1642
C -0.7837 -0.7673 -1.6263
C 0.2904 0.1088 -2.0849
N 1.1262 0.8316 -2.4261
H 2.4488 -0.6183 2.3089
H 2.4572 0.8934 1.3711
H 2.6627 -0.6658 0.5615
H 0.5144 1.5598 0.4281
H -1.8379 1.6967 0.4474
H -1.9054 0.1446 1.2773
H -1.2835 -1.2193 -2.4788
H -0.3593 -1.5471 -0.9906

18
CC(=O)NCC(=O)CC#N conformer 2, 0.015 eV
C -0.0415 -0.1219 -3.0487
C 0.2623 -0.1223 -1.5770
O 0.7653 -1.0763 -1.0042
N -0.0473 1.0076 -0.8851
C 0.1094 0.9616 0.5453
C -0.7276 -0.1652 1.1467
O -1.8488 -0.3914 0.7734
C -0.0702 -1.0195 2.2226
C 0.6431 -0.2145 3.2098
N 1.1950 0.4625 3.9669
H -0.8236 -0.8550 -3.2358
H 0.8484 -0.4363 -3.5876
H -0.3643 0.8499 -3.4144
H -0.6504 1.6924 -1.3007
H 1.1586 0.8215 0.7999
H -0.2220 1.9047 0.9778
H -0.8291 -1.6305 2.7035
H 0.6425 -1.6672 1.7075

18
CC(=O)NCC(=O)CC#N conformer 3, 0.043 eV
C -0.3950 -0.4222 -3.2933
C -0.6518 -0.7224 -1.8392
O -1.5203 -1.4919 -1.4698
N 0.1547 -0.0816 -0.9515
C -0.0505 -0.2368 0.4575
C 0.6632 0.8585 1.2018
O 1.3601 1.6747 0.6493
C 0.4462 0.9505 2.7094
C 0.1674 -0.3280 3.3561
N -0.0456 -1.3506 3.8501
H -0.1565 -1.3533 -3.8015
H 0.4144 0.2881 -3.4446
H -1.3091 -0.0285 -3.7310
H 0.8053 0.6257 -1.2469
H 0.3116 -1.2014 0.8270
H -1.1166 -0.2148 0.7021
H -0.4014 1.6190 2.8724
H 1.3241 1.4150 3.1521

18
CC(=O)NCC(=O)CC#N conformer 4, 0.062 eV
C -1.6060 -2.8280 1.0378
C -0.7509 -2.0875 0.0434
O -0.3174 -2.6067 -0.9707
N -0.4828 -0.7902 0.3403
C 0.3239 -0.0017 -0.5406
C 0.4776 1.3917 0.0146
O -0.0226 1.7331 1.0563
C 1.3131 2.3315 -0.8433
C 1.4355 3.6634 -0.2645
N 1.5406 4.7237 0.1807
H -2.4880 -3.2014 0.5234
H -1.9114 -2.2095 1.8781
H -1.0470 -3.6853 1.4049
H -0.8295 -0.3461 1.1731
H -0.1161 0.0562 -1.5406
H 1.3150 -0.4446 -0.6773
H 0.8612 2.4028 -1.8338
H 2.3049 1.8985 -0.9818

**CCC[C@H](C)OC(=O)COC(F)(F)F**

conformer	shape	energy above the lowest (eV)
1	C1-C2-C3-C4 179°; C2-C3-C4-C5 -176°; C3-C4-O6-C7 -156°; C4-O6-C7-O8 0°; O6-C7-C9-O10 -17°	0.000
2	C1-C2-C3-C4 -179°; C2-C3-C4-C5 -176°; C3-C4-O6-C7 -155°; C4-O6-C7-O8 3°; O6-C7-C9-O10 14°	0.007
3	C1-C2-C3-C4 59°; C2-C3-C4-C5 177°; C3-C4-O6-C7 -153°; C4-O6-C7-O8 2°; O6-C7-C9-O10 15°	0.020
4	C1-C2-C3-C4 58°; C2-C3-C4-C5 177°; C3-C4-O6-C7 -151°; C4-O6-C7-O8 1°; O6-C7-C9-O10 -173°	0.023
5	C1-C2-C3-C4 -175°; C2-C3-C4-C5 -68°; C3-C4-O6-C7 -81°; C4-O6-C7-O8 -1°; O6-C7-C9-O10 -176°	0.032

**CCOC[P@](C)c1c[nH]c([C@H](Cc2ccccc2)N(C)C(C)C)c1**

conformer	shape	energy above the lowest (eV)
1	C1-C2-O3-C4 178°; C2-O3-C4-P5 -78°; O3-C4-P5-C6 -72°; C4-P5-C7-C8 -123°; N9-C10-C11-C12 80°	0.000
2	C1-C2-O3-C4 180°; C2-O3-C4-P5 -178°; O3-C4-P5-C6 -74°; C4-P5-C7-C8 100°; N9-C10-C11-C12 167°	0.055
3	C1-C2-O3-C4 -172°; C2-O3-C4-P5 -78°; O3-C4-P5-C6 -175°; C4-P5-C7-C8 -129°; N9-C10-C11-C12 171°	0.060
4	C1-C2-O3-C4 70°; C2-O3-C4-P5 164°; O3-C4-P5-C6 47°; C4-P5-C7-C8 55°; N9-C10-C11-C12 167°	0.078
5	C1-C2-O3-C4 179°; C2-O3-C4-P5 -78°; O3-C4-P5-C6 -74°; C4-P5-C7-C8 -121°; N9-C10-C11-C12 -158°	0.082